# Geometry (calculated, gas phase, Å, at the energy minimum)

## ClC[C@@H]1C[C@H]1/C=C/Br, C6H8BrCl

16
ClC[C@@H]1C[C@H]1/C=C/Br
C -1.0973 2.1465 -0.8688
Br -1.6578 3.2662 -2.2756
H -1.4037 0.3577 -1.9007
H 0.4664 -2.3089 1.2739
C 0.8172 -0.5508 0.1052
C -0.6127 -0.0802 0.0991
H 0.1783 -0.0219 2.1698
H 1.4588 -0.1187 -0.6505
C 1.1086 -1.9684 0.4652
C -1.0757 0.8225 -0.9786
C 0.3228 0.3828 1.1789
H 0.6803 1.4005 1.1524
H -0.8051 2.6885 0.0166
H -1.3303 -0.8391 0.3886
H 2.1472 -2.1146 0.7473
Cl 0.8032 -3.0620 -0.9230

Rotational constants (GHz): 3.068, 0.327, 0.303

## ClC[C@@H]1C[C@@H]1/C=C/c1ccc(Cl)cc1, C12H12Cl2

26
ClC[C@@H]1C[C@@H]1/C=C/c1ccc(Cl)cc1
C 2.0263 -2.0722 -1.9475
C -1.1033 -0.3106 0.5845
H 4.5706 -1.5783 0.2398
C 3.5741 -1.5286 -0.1732
H 1.8384 -2.5297 -2.9075
H -2.8827 -0.1847 1.8109
H 0.0373 -1.3335 -1.7174
H -1.1489 2.0658 -0.6824
H -3.8445 1.7811 0.7726
H 0.5552 0.6267 1.4481
C 0.2111 -0.1003 0.7199
C 1.2606 -0.8018 -0.0287
H -0.9462 2.2338 1.7639
C -2.7766 1.6657 0.6533
Cl -2.8841 1.2381 -2.0247
C -1.9252 1.7941 1.8893
H -2.5001 3.2098 -0.8150
C 2.5543 -0.8637 0.4954
H 2.7640 -0.3912 1.4460
C 1.0177 -1.4060 -1.2670
C -2.2287 2.1734 -0.6379
Cl 4.5625 -2.9539 -2.2428
C -2.1646 0.4374 1.2928
H -2.4143 2.0364 2.8198
C 3.2987 -2.1315 -1.3919
H -1.4515 -1.0765 -0.1003

Rotational constants (GHz): 1.187, 0.203, 0.180

## ClC[C@@H]1C[C@@H]1/C=C\c1ccc(Cl)cc1, C12H12Cl2

26
ClC[C@@H]1C[C@@H]1/C=C\c1ccc(Cl)cc1
H 0.1276 -0.8630 1.0487
C -2.6852 -0.9134 -0.8310
H -0.4730 -3.2495 1.2962
H 3.1884 2.3480 1.8548
H 2.9927 0.1514 0.6168
C -3.0337 -2.2492 -0.6886
H -3.3177 -0.2602 -1.4175
C -2.2193 -3.0811 0.0682
C 2.5539 1.5192 -1.0621
Cl -2.6443 -4.7495 0.2547
H 3.2531 1.0171 -1.7123
H 1.2063 -0.2312 -0.9857
C 2.4152 1.0256 0.3486
H 1.6556 2.8734 1.1379
C 1.3004 0.7920 -0.6498
H -3.9242 -2.6451 -1.1537
H 2.4613 2.5844 -1.2261
C -0.7385 -1.2544 0.5334
H -2.0377 1.6985 -0.4802
C 2.2365 2.0122 1.4541
H 0.1011 2.6220 -0.6848
C 0.0329 1.5462 -0.5675
Cl 1.3463 1.2756 2.8271
C -1.5259 -0.3980 -0.2430
C -1.1932 1.0213 -0.4279
C -1.0785 -2.5923 0.6896

Rotational constants (GHz): 1.010, 0.239, 0.220

## ClC[C@@H]1C[C@H]1/C=C/c1ccc(Cl)cc1, C12H12Cl2

26
ClC[C@@H]1C[C@H]1/C=C/c1ccc(Cl)cc1
H -1.0093 -4.5489 1.3368
H -1.0710 -0.0299 1.2138
H -1.7329 -4.8576 -0.2516
H -1.3542 4.4199 0.1962
C 1.6629 3.6307 -1.1293
C 0.6388 -2.8703 0.0193
H 2.5001 4.0985 -1.6253
H 1.4885 -0.3050 -0.4302
H 1.1474 -3.7143 0.4619
H 1.1465 -2.4255 -0.8223
C 0.6374 0.2016 0.0119
C -0.5135 3.8092 -0.0979
C -0.8666 -2.9035 -0.0218
Cl 0.5663 6.0970 -1.0461
Cl -3.1839 -3.6832 1.1643
C -0.5080 2.4446 0.1445
H -0.2057 -2.2987 1.9686
C 0.5779 1.6464 -0.2342
C 1.6536 2.2644 -0.8764
H 2.5014 1.6652 -1.1820
H -1.3667 1.9995 0.6269
C -1.5659 -4.1060 0.5147
C -0.1527 -1.9811 0.9335
C -0.2307 -0.5182 0.7322
H -1.3355 -2.4290 -0.8730
C 0.5756 4.3944 -0.7343

Rotational constants (GHz): 1.652, 0.151, 0.140

## ClC[C@@H]1C[C@H]1/C=C\c1ccc(Cl)cc1, C12H12Cl2

26
ClC[C@@H]1C[C@H]1/C=C\c1ccc(Cl)cc1
H -0.5065 -0.2241 -1.1012
C -0.1671 -1.9736 -2.4045
H -0.9212 -1.6345 -3.0995
H 1.7367 -0.1834 -4.0853
H -1.4496 -0.6813 3.3357
H 0.0698 3.3076 0.8511
H -0.0886 -3.0458 -2.3012
H -2.2507 1.5658 3.9925
H 0.3908 -1.9944 2.1679
C 1.0908 -1.1648 -2.2837
Cl -1.7018 4.1311 2.9123
Cl 2.2364 1.3019 -2.3435
C -0.2708 2.4289 1.3786
C 0.0705 -1.1361 -1.1714
C -0.2592 0.0229 1.6937
H 0.8784 1.0719 0.1970
C -1.5760 1.4449 3.1582
C 0.3683 -1.8188 0.0986
C 1.2393 0.0427 -3.1465
H 0.2741 0.4991 -3.3510
H 0.7322 -2.8372 0.0083
C 0.1706 1.1640 1.0091
C -1.1474 2.5579 2.4467
H 2.0053 -1.7043 -2.0781
C -1.1220 0.1886 2.7816
C 0.1978 -1.3288 1.3347

Rotational constants (GHz): 0.851, 0.261, 0.213

## ClC[C@@H]1C[C@@H]1/C=C/c1ccco1, C10H11ClO

23
ClC[C@@H]1C[C@@H]1/C=C/c1ccco1
H 1.2521 1.2376 3.4319
C 0.6347 1.0732 2.5602
O 0.2890 -1.8280 -1.7977
C -1.1759 -0.5182 -2.8542
H -1.1629 0.4949 3.5818
C 0.9796 0.1239 0.1663
C -1.1327 -1.7822 -3.5202
Cl 0.0359 -1.4875 3.2264
H 0.1305 -3.5343 -2.9538
H -1.1086 0.0419 1.8653
C 0.4596 2.2307 1.6122
H -0.4965 2.3123 1.1151
H -0.4212 1.3140 -0.8629
C -0.2958 -0.5969 -1.8157
C -0.2325 -2.5304 -2.8380
C 1.3498 1.0855 1.2267
H -1.7766 0.3380 -3.1057
H -1.6935 -2.0919 -4.3836
H 0.9171 3.1734 1.8688
C -0.5223 0.1565 2.7726
H 2.4133 1.2694 1.3084
H 1.4764 -0.8386 0.1955
C 0.0807 0.3567 -0.7994

Rotational constants (GHz): 1.419, 0.406, 0.345